# Calculated geometry and vibrations (isolated molecules, Å, at the energy minimum)

## C#Cc1cc2cccc(C(=O)OC)c2[nH]1, C12H9NO2

Harmonic vibrations (cm^-1): 58, 94, 94, 106, 161, 162, 180, 243, 268, 284, 346, 388, 424, 425, 499, 522, 567, 569, 586, 606, 632, 680, 683, 686, 755, 764, 806, 807, 836, 880, 935, 951, 984, 999, 1065, 1079, 1157, 1169, 1186, 1208, 1221, 1241, 1317, 1330, 1365, 1383, 1427, 1478, 1483, 1497, 1508, 1529, 1566, 1636, 1659, 1745, 2172, 3067, 3150, 3181, 3186, 3203, 3219, 3264, 3462, 3643
Zero-point energy: 4.946 eV
Entropy at 298.15 K (vibrations below 60 cm^-1 counted as 60): 468.5 J/(mol K)
Rotational constants (GHz): 0.973, 0.439, 0.303

24
C12H9NO2
C -2.463 1.406 2.687
C 0.070 2.345 -1.532
C -1.427 2.380 0.600
H -0.896 -0.615 1.663
O 0.365 -2.146 0.780
C -0.241 0.517 0.031
H 2.650 -4.131 -1.279
N -0.930 0.265 1.177
C 0.868 -1.682 -0.223
C -3.154 1.412 3.677
H 1.036 -4.282 -0.530
H -3.765 1.425 4.545
C 0.922 1.530 -2.259
H 1.388 1.908 -3.157
H 1.862 -0.401 -2.431
O 1.706 -2.375 -1.003
C 0.620 -0.313 -0.701
H 2.402 -3.700 0.436
C -1.650 1.390 1.526
C 1.195 0.217 -1.850
C 1.960 -3.712 -0.557
H -0.132 3.356 -1.858
H -1.860 3.364 0.625
C -0.526 1.843 -0.369

## COC(=O)c1coc(Cl)n1, C5H4ClNO3

Harmonic vibrations (cm^-1): 60, 100, 112, 149, 189, 288, 310, 347, 358, 484, 588, 616, 698, 777, 820, 833, 950, 970, 1036, 1138, 1160, 1186, 1208, 1242, 1319, 1372, 1480, 1497, 1507, 1564, 1628, 1780, 3069, 3152, 3187, 3312
Zero-point energy: 2.510 eV
Entropy at 298.15 K (vibrations below 60 cm^-1 counted as 60): 400.7 J/(mol K)
Rotational constants (GHz): 3.217, 0.575, 0.490

14
C5H4ClNO3
O -2.319 -0.521 1.861
H 2.990 0.046 -1.154
O 0.914 0.057 -1.210
C 0.705 0.357 0.070
C -2.505 -1.001 0.610
C 2.179 0.500 -1.717
H 2.200 0.181 -2.751
Cl -3.967 -1.791 0.322
H 2.254 1.582 -1.644
C -1.083 0.050 1.805
C -0.606 -0.115 0.550
H -0.703 0.510 2.696
O 1.485 0.947 0.778
N -1.544 -0.802 -0.217